Isomers, computed (gas phase, 298.15 K)

**C17H25N3O2 (±1.3 kJ/mol)**

isomer: enthalpy above the lowest of these (kJ/mol)
- CC(C)[C@@]1([C@H](N)C(=O)Nc2ccccc2)CC[C@H](C(N)=O)C1: 0
- CC(C)[C@@]1([C@@H](N)C(=O)Nc2ccccc2)CC[C@@H](C(N)=O)C1: 7
- CC(C)[C@@]1([C@@H](N)C(=O)Nc2ccccc2)CC[C@H](C(N)=O)C1: 14
- CC(C)[C@@]1([C@H](N)C(=O)Nc2ccccc2)CC[C@@H](C(N)=O)C1: 15

**C5H6N2O3 (±0.8 kJ/mol)**

- N#C[C@@H]1OCC[C@H]1[N+](=O)[O-]: 0
- N#C[C@@H]1OCC[C@@H]1[N+](=O)[O-]: 10

**C6H8N2OS (±0.8 kJ/mol)**

- N/C(Cc1cccs1)=N\O: 0
- N/C(Cc1cccs1)=N/O: 19

**C14H15F3 (±1.1 kJ/mol)**

- C=C[C@@H]1CC[C@H](c2ccc(C(F)(F)F)cc2)C1: 0
- C=C[C@@H]1CC[C@@H](c2ccc(C(F)(F)F)cc2)C1: 0

**C13H24N4O5S2 (±4 kJ/mol)**

- NN[C@@H]1C[C@@H](O[C@@H]2C[C@@H]3C[C@@H](S(N)(=O)=O)O[C@@H]3C2)CS[C@H]1/C=N/O: 0
- CS(=O)(=O)[C@@]12CCN[C@]1(SC[C@@H]1NCCCN[C@H]1[N+](=O)[O-])OCC2: 38
- C[C@@H]1CS[C@@H](C(=O)[N+](=O)[O-])S[C@H]1NCNC[C@H]1CC[C@@H](NO)OC1: 208

**C5H12O2Si (±0.8 kJ/mol)**

- C[Si](C)(C)O/C=C\O: 0
- C[Si](C)(C)O/C=C/O: 23